**Proton affinities, computed (isolated molecules, 298.15 K, ±2 kJ/mol)**

CS(=O)(=O)C1OC1C1CC1

ion formed: atom, proton affinity (kJ/mol)
CS(=O)(=[OH+])C1OC1C1CC1: O, 804

CCCC(=O)CCc1ccccc1

CCCC(=[OH+])CCc1ccccc1: O, 868

C=CN1CCOC(C(=O)O)C1

C=C[NH+]1CCOC(C(=O)O)C1: N, 923
C=CN1CC[OH+]C(C(=O)O)C1: O, 814